**Conformers, computed (gas phase, atoms numbered as in the SMILES, hydrogens last, ±0.4 kJ/mol)**

O=C(OCBr)C(O)O

conformer: shape | ΔE (kJ/mol)
1: O1-C2-O3-C4 0°; C2-O3-C4-Br5 85°; O1-C2-C6-O7 -21°; C2-C6-O7-H12 35°; C2-C6-O8-H13 -178° | 0.0
2: O1-C2-O3-C4 4°; C2-O3-C4-Br5 83°; O1-C2-C6-O7 25°; C2-C6-O7-H12 -22°; C2-C6-O8-H13 68°; hydrogen bond O7-H···O1 2.14 Å | 2.7
3: O1-C2-O3-C4 0°; C2-O3-C4-Br5 -85°; O1-C2-C6-O7 -99°; C2-C6-O7-H12 76°; C2-C6-O8-H13 -20°; hydrogen bond O8-H···O1 2.12 Å | 3.2
4: O1-C2-O3-C4 -2°; C2-O3-C4-Br5 179°; O1-C2-C6-O7 -25°; C2-C6-O7-H12 38°; C2-C6-O8-H13 -179° | 8.1
5: O1-C2-O3-C4 3°; C2-O3-C4-Br5 150°; O1-C2-C6-O7 -94°; C2-C6-O7-H12 70°; C2-C6-O8-H13 -25°; hydrogen bond O8-H···O1 2.16 Å | 12.2

13
O=C(OCBr)C(O)O conformer 1, 0.0 kJ/mol
O 0.337 0.089 -1.465
C 0.013 -0.039 -0.317
O -0.132 0.967 0.562
C 0.134 2.254 0.061
Br -1.427 3.004 -0.808
C -0.258 -1.392 0.328
O -0.548 -2.330 -0.645
O 0.920 -1.675 1.040
H 0.355 2.883 0.911
H 0.924 2.234 -0.680
H -1.119 -1.337 0.993
H -0.011 -2.117 -1.417
H 0.811 -2.542 1.439

13
O=C(OCBr)C(O)O conformer 2, 2.7 kJ/mol
O -0.360 -1.387 0.084
C 0.093 -0.276 0.179
O 0.766 0.364 -0.790
C 0.862 -0.319 -2.017
Br -0.732 -0.068 -3.084
C -0.084 0.591 1.422
O -0.284 -0.232 2.516
O -1.142 1.481 1.193
H 1.683 0.127 -2.560
H 0.974 -1.386 -1.867
H 0.792 1.212 1.589
H -0.611 -1.078 2.185
H -1.957 0.972 1.151

13
O=C(OCBr)C(O)O conformer 3, 3.2 kJ/mol
O -0.885 0.908 0.640
C -0.072 0.136 0.205
O -0.344 -0.878 -0.630
C -1.694 -1.016 -1.005
Br -2.685 -2.034 0.310
C 1.422 0.242 0.502
O 2.050 0.862 -0.590
O 1.593 0.935 1.687
H -2.181 -0.053 -1.089
H -1.706 -1.587 -1.922
H 1.868 -0.745 0.582
H 1.854 1.802 -0.539
H 0.780 1.429 1.851

13
O=C(OCBr)C(O)O conformer 4, 8.1 kJ/mol
O -0.362 -0.565 1.392
C -0.022 -0.029 0.371
O -0.850 0.324 -0.618
C -2.203 -0.043 -0.383
Br -3.232 0.578 -1.873
C 1.430 0.308 0.051
O 2.150 0.452 1.223
O 1.863 -0.768 -0.739
H -2.299 -1.121 -0.329
H -2.580 0.433 0.514
H 1.499 1.251 -0.488
H 1.823 -0.213 1.841
H 2.783 -0.608 -0.963

C#CC[C@@H]1CC[C@@H]1O

1: C2-C3-C4-C5 49°; C6-C7-O8-H18 -47° | 0.0
2: C2-C3-C4-C5 174°; C6-C7-O8-H18 -162° | 1.7
3: C2-C3-C4-C5 -73°; C6-C7-O8-H18 168° | 4.1
4: C2-C3-C4-C5 -72°; C6-C7-O8-H18 78° | 4.3
5: C2-C3-C4-C5 178°; C6-C7-O8-H18 75° | 8.2

18
C#CC[C@@H]1CC[C@@H]1O conformer 1, 0.0 kJ/mol
C 0.184 -0.221 2.668
C 0.296 0.530 1.730
C 0.449 1.421 0.579
C 0.026 0.816 -0.757
C -1.361 0.127 -0.773
C -0.667 -1.255 -0.732
C 0.662 -0.563 -1.094
O 1.843 -0.954 -0.443
H 0.078 -0.871 3.501
H -0.139 2.323 0.760
H 1.495 1.725 0.517
H 0.176 1.578 -1.522
H -1.898 0.304 -1.701
H -2.016 0.358 0.065
H -0.635 -1.659 0.277
H -1.023 -2.022 -1.416
H 0.873 -0.634 -2.159
H 1.658 -1.002 0.499

18
C#CC[C@@H]1CC[C@@H]1O conformer 2, 1.7 kJ/mol
C -2.234 1.671 1.698
C -1.171 1.513 1.150
C 0.115 1.253 0.504
C 0.466 -0.230 0.536
C 1.739 -0.580 -0.271
C 0.842 -0.991 -1.462
C -0.342 -1.071 -0.493
O -1.534 -0.543 -1.020
H -3.165 1.836 2.179
H 0.894 1.821 1.015
H 0.075 1.606 -0.528
H 0.433 -0.589 1.564
H 2.444 0.232 -0.440
H 2.271 -1.425 0.158
H 0.690 -0.169 -2.158
H 1.102 -1.889 -2.016
H -0.490 -2.088 -0.121
H -2.136 -0.358 -0.294

18
C#CC[C@@H]1CC[C@@H]1O conformer 3, 4.1 kJ/mol
C -1.447 -3.055 0.659
C -1.267 -1.863 0.679
C -1.028 -0.422 0.669
C -0.259 0.008 -0.575
C 1.230 -0.411 -0.539
C 1.572 0.981 0.044
C 0.230 1.478 -0.494
O -0.443 2.381 0.354
H -1.617 -4.103 0.651
H -1.981 0.106 0.718
H -0.476 -0.139 1.567
H -0.821 -0.266 -1.467
H 1.638 -0.547 -1.539
H 1.469 -1.283 0.065
H 1.555 0.976 1.132
H 2.472 1.484 -0.298
H 0.341 1.894 -1.498
H -1.167 2.782 -0.129

18
C#CC[C@@H]1CC[C@@H]1O conformer 4, 4.3 kJ/mol
C 2.410 -0.506 2.443
C 1.535 0.043 1.821
C 0.467 0.673 1.049
C -0.417 -0.369 0.371
C 0.282 -1.069 -0.820
C -0.365 -0.029 -1.766
C -1.388 0.252 -0.649
O -1.761 1.582 -0.365
H 3.184 -0.975 2.997
H -0.140 1.302 1.700
H 0.907 1.337 0.303
H -0.863 -1.015 1.125
H -0.104 -2.072 -0.988
H 1.368 -1.106 -0.782
H 0.279 0.835 -1.917
H -0.743 -0.372 -2.727
H -2.269 -0.384 -0.763
H -2.384 1.874 -1.032

Cc1ccc(CO[C@@H]2CC[C@@H](N(C)C)C2)cc1

1: C4-C5-C6-O7 139°; C5-C6-O7-C8 -95°; C6-O7-C8-C9 -179°; C10-C11-N12-C13 177° | 0.0
2: C4-C5-C6-O7 129°; C5-C6-O7-C8 -66°; C6-O7-C8-C9 -71°; C10-C11-N12-C13 177° | 0.1
3: C4-C5-C6-O7 121°; C5-C6-O7-C8 -75°; C6-O7-C8-C9 -161°; C10-C11-N12-C13 176° | 0.9
4: C4-C5-C6-O7 -40°; C5-C6-O7-C8 -180°; C6-O7-C8-C9 -165°; C10-C11-N12-C13 178° | 2.9
5: C4-C5-C6-O7 -24°; C5-C6-O7-C8 -179°; C6-O7-C8-C9 -166°; C10-C11-N12-C13 -60° | 2.9

Cc1ccc(CO[C@@H]2CC[C@H](N(C)C)C2)cc1

1: C4-C5-C6-O7 -52°; C5-C6-O7-C8 -65°; C6-O7-C8-C9 -69°; C10-C11-N12-C13 -176° | 0.0
2: C4-C5-C6-O7 -57°; C5-C6-O7-C8 -71°; C6-O7-C8-C9 -158°; C10-C11-N12-C13 -176° | 0.1
3: C4-C5-C6-O7 -129°; C5-C6-O7-C8 63°; C6-O7-C8-C9 -176°; C10-C11-N12-C13 61° | 0.1
4: C4-C5-C6-O7 55°; C5-C6-O7-C8 64°; C6-O7-C8-C9 -177°; C10-C11-N12-C13 61° | 0.3
5: C4-C5-C6-O7 124°; C5-C6-O7-C8 -72°; C6-O7-C8-C9 -160°; C10-C11-N12-C13 63° | 0.3

[SiH3]OCCCl

1: Si1-O2-C3-C4 -180°; O2-C3-C4-Cl5 -180° | 0.0
2: Si1-O2-C3-C4 102°; O2-C3-C4-Cl5 180° | 1.8
3: Si1-O2-C3-C4 159°; O2-C3-C4-Cl5 -67° | 2.4
4: Si1-O2-C3-C4 95°; O2-C3-C4-Cl5 64° | 6.0

12
[SiH3]OCCCl conformer 1, 0.0 kJ/mol
Si -0.670 -1.261 -1.543
O 0.262 -0.659 -0.335
C -0.094 0.524 0.356
C 0.978 0.782 1.388
Cl 0.578 2.261 2.296
H -2.028 -1.560 -1.046
H -0.004 -2.485 -2.005
H -0.786 -0.282 -2.643
H -1.062 0.409 0.851
H -0.158 1.373 -0.330
H 1.943 0.933 0.915
H 1.040 -0.037 2.096

12
[SiH3]OCCCl conformer 2, 1.8 kJ/mol
Si 1.429 1.142 -0.686
O 0.678 0.482 0.614
C -0.692 0.124 0.570
C -0.802 -1.375 0.399
Cl -2.520 -1.841 0.353
H 1.349 0.234 -1.851
H 0.791 2.420 -1.059
H 2.829 1.351 -0.297
H -1.219 0.629 -0.246
H -1.158 0.427 1.506
H -0.338 -1.895 1.231
H -0.348 -1.698 -0.534

12
[SiH3]OCCCl conformer 3, 2.4 kJ/mol
Si 1.469 -1.397 -0.334
O 0.121 -0.493 -0.561
C -0.512 0.198 0.492
C -1.373 1.298 -0.071
Cl -0.384 2.571 -0.830
H 1.167 -2.609 0.456
H 2.484 -0.614 0.401
H 1.950 -1.769 -1.669
H -1.157 -0.486 1.054
H 0.223 0.623 1.181
H -2.036 0.909 -0.837
H -1.952 1.768 0.719

12
[SiH3]OCCCl conformer 4, 6.0 kJ/mol
Si 0.951 1.260 -1.088
O -0.387 0.345 -0.855
C -0.356 -0.878 -0.152
C -0.719 -0.697 1.303
Cl -2.400 -0.139 1.489
H 1.559 1.653 0.201
H 1.965 0.498 -1.847
H 0.522 2.448 -1.834
H 0.640 -1.335 -0.196
H -1.061 -1.557 -0.629
H -0.082 0.045 1.776
H -0.632 -1.643 1.832

C=CC/C=C\C(=C)P(C)C

1: C1-C2-C3-C4 117°; C2-C3-C4-C5 121°; C4-C5-C6-C7 65°; C5-C6-P8-C9 56° | 0.0
2: C1-C2-C3-C4 -11°; C2-C3-C4-C5 119°; C4-C5-C6-C7 63°; C5-C6-P8-C9 -54° | 0.2
3: C1-C2-C3-C4 116°; C2-C3-C4-C5 110°; C4-C5-C6-C7 -56°; C5-C6-P8-C9 -45° | 0.5
4: C1-C2-C3-C4 -123°; C2-C3-C4-C5 125°; C4-C5-C6-C7 65°; C5-C6-P8-C9 57° | 0.8